**Reaction enthalpies from bond strengths, computed (gas phase, 298.15 K, bond dissociation enthalpies in kcal/mol, from a machine-learned potential, ±0.5 kcal/mol)**

O=P(O)(O)OC(CO)CO + Cl -> O=P(O)(O)OC(Cl)(CO)CO + [H][H]; broken C-H in O=P(O)(O)OC(CO)CO 98.5, Cl-H in Cl 103.0; formed C-Cl in O=P(O)(O)OC(Cl)(CO)CO 83.1, H-H in [H][H] 104.1; ΔH 201.5 - 187.2 = 14.3 kcal/mol